## Computed tautomers (gas phase, 298.15 K, ±0.5 kcal/mol)

tautomer A: tautomer B; ΔH (A to B) (kcal/mol); ΔG (A to B) (kcal/mol)
- O=[N+]([O-])CS(=O)(=O)NCCl: O=S(=O)(C=[N+]([O-])O)NCCl; 14.6; 14.4
- O=[N+]([O-])CS(=O)(=O)NCO: O=S(=O)(C=[N+]([O-])O)NCO; 10.8; 11.1
- O=[N+]([O-])CS(=O)(=O)NCS: O=S(=O)(C=[N+]([O-])O)NCS; 12.1; 11.9
- O=[N+]([O-])CS(=O)(=O)NCc1ccccc1: O=S(=O)(C=[N+]([O-])O)NCc1ccccc1; 12.2; 12.2
- CC(=O)OCS(=O)(=O)O: C=C(O)OCS(=O)(=O)O; 27.9; 28.1
- COC(=O)CS(=O)(=O)O: COC(O)=CS(=O)(=O)O; 18.3; 17.7